Bonds broken and formed (computed, isolated molecules, 298.15 K, bond dissociation enthalpies in kJ/mol, ±3 kJ/mol):

CC(=O)Oc1cc(S)ccc1C#N + ClCl → CC(=O)OCl + N#Cc1ccc(S)cc1Cl; broken O-C in CC(=O)Oc1cc(S)ccc1C#N 423.2, Cl-Cl in ClCl 242.0; formed O-Cl in CC(=O)OCl 196.7, C-Cl in N#Cc1ccc(S)cc1Cl 403.1; ΔH 665.2 - 599.8 = 65.4 kJ/mol

CC(=O)Oc1ccc(C(C)C)cc1C(C)=O + Cl → CC(C)Cl + CC(=O)Oc1ccccc1C(C)=O; broken C-C in CC(=O)Oc1ccc(C(C)C)cc1C(C)=O 425.8, Cl-H in Cl 431.1; formed C-Cl in CC(C)Cl 356.8, C-H in CC(=O)Oc1ccccc1C(C)=O 475.3; ΔH 856.9 - 832.1 = 24.8 kJ/mol

CC(=O)Oc1ccc(C(F)(F)F)c(CN)c1 + CCl → CCc1cc(OC(C)=O)ccc1C(F)(F)F + NCl; broken C-N in CC(=O)Oc1ccc(C(F)(F)F)c(CN)c1 309.6, C-Cl in CCl 349.7; formed C-C in CCc1cc(OC(C)=O)ccc1C(F)(F)F 327.6, N-Cl in NCl 256.4; ΔH 659.3 - 584.0 = 75.3 kJ/mol

CC(=O)Oc1ccc(Cl)cc1S(C)(=O)=O + S → CC(=O)S + CS(=O)(=O)c1cc(Cl)ccc1O; broken C-O in CC(=O)Oc1ccc(Cl)cc1S(C)(=O)=O 322.9, S-H in S 380.5; formed C-S in CC(=O)S 310.1, O-H in CS(=O)(=O)c1cc(Cl)ccc1O 388.7; ΔH 703.4 - 698.8 = 4.6 kJ/mol

CC(=O)Oc1ccc(N)cc1Br + S → CS + Nc1ccc(OC=O)c(Br)c1; broken C-C in CC(=O)Oc1ccc(N)cc1Br 395.3, S-H in S 380.5; formed C-S in CS 311.1, C-H in Nc1ccc(OC=O)c(Br)c1 412.4; ΔH 775.8 - 723.5 = 52.3 kJ/mol